Calculated bonds broken and formed (gas phase, 298.15 K, bond dissociation enthalpies in kJ/mol, ±2 kJ/mol)

COC(=O)c1cccc(OCS(C)(=O)=O)c1 + chloromethane (CCl) -> COC(=O)c1cccc(OC)c1 + CS(=O)(=O)CCl
Broken: O-C in COC(=O)c1cccc(OCS(C)(=O)=O)c1 278.7, C-Cl in chloromethane (CCl) 349.7
Formed: O-C in COC(=O)c1cccc(OC)c1 278.6, C-Cl in CS(=O)(=O)CCl 344.8
ΔH = 628.4 - 623.4 = 5.0 kJ/mol

COCOc1cccc(C#N)c1 + methane (C) -> ethane (CC) + N#Cc1cccc(OCO)c1
Broken: C-O in COCOc1cccc(C#N)c1 354.3, C-H in methane (C) 438.0
Formed: C-C in ethane (CC) 376.5, O-H in N#Cc1cccc(OCO)c1 444.5
ΔH = 792.3 - 821.0 = -28.7 kJ/mol

COCOc1cccc(C(=O)O)c1 + hydrogen chloride (Cl) -> O=C(O)c1cccc(OCOCCl)c1 + hydrogen ([H][H])
Broken: C-H in COCOc1cccc(C(=O)O)c1 408.8, Cl-H in hydrogen chloride (Cl) 431.1
Formed: C-Cl in O=C(O)c1cccc(OCOCCl)c1 351.0, H-H in hydrogen ([H][H]) 435.4
ΔH = 839.9 - 786.4 = 53.5 kJ/mol

COCOc1cccc(C(=O)OC)c1 + hydrogen chloride (Cl) -> COCOc1cccc(Cl)c1 + methyl formate (COC=O)
Broken: C-C in COCOc1cccc(C(=O)OC)c1 449.7, Cl-H in hydrogen chloride (Cl) 431.1
Formed: C-Cl in COCOc1cccc(Cl)c1 404.7, C-H in methyl formate (COC=O) 415.9
ΔH = 880.8 - 820.6 = 60.2 kJ/mol